Enthalpies of homolysis of CC(C)(C)COC(=O)CCl, calculated (gas phase, 298.15 K, from a machine-learned potential, ±0.5 kcal/mol):

bond: radicals formed; enthalpy of homolysis (kcal/mol)
C-H: [CH2]C(C)(C)COC(=O)CCl + [H] (hydrogen atom); 102.5
C-H: CC(C)(C)[CH]OC(=O)CCl + [H] (hydrogen atom); 99.1
C-O: CC(C)(C)C[O] + O=[C]CCl; 97.9
C-O: [CH2]C(C)(C)C + [O]C(=O)CCl; 91.6
C-H: CC(C)(C)COC(=O)[CH]Cl + [H] (hydrogen atom); 91.5
C-C: C[C](C)C (tert-butyl radical) + [CH2]OC(=O)CCl; 88.1
C-C: [CH3] (methyl radical) + C[C](C)COC(=O)CCl; 87.5
C-C: CC(C)(C)CO[C]=O + [CH2]Cl; 87.3
C-Cl: [CH2]C(=O)OCC(C)(C)C + [Cl] (chlorine atom); 76.3